## Conformers (computed, isolated molecules, atoms numbered as in the SMILES, hydrogens last, ±0.1 kcal/mol)

### C[C@H]1CC[C@@H]([C@H](C)CC(=O)O)C1

| conformer | shape | energy above the lowest (kcal/mol) |
| --- | --- | --- |
| 1 | C4-C5-C6-C7 -62°; C5-C6-C8-C9 -171°; C6-C8-C9-O10 22°; C8-C9-O11-H28 -177° | 0.00 |
| 2 | C4-C5-C6-C7 -62°; C5-C6-C8-C9 179°; C6-C8-C9-O10 -119°; C8-C9-O11-H28 180° | 0.26 |
| 3 | C4-C5-C6-C7 -62°; C5-C6-C8-C9 61°; C6-C8-C9-O10 -83°; C8-C9-O11-H28 -179° | 0.65 |
| 4 | C4-C5-C6-C7 -176°; C5-C6-C8-C9 -163°; C6-C8-C9-O10 14°; C8-C9-O11-H28 -178° | 0.74 |
| 5 | C4-C5-C6-C7 -64°; C5-C6-C8-C9 60°; C6-C8-C9-O10 2°; C8-C9-O11-H28 -180° | 0.75 |

### OCC[C@H](O)[C@H](O)C(F)F

| conformer | shape | energy above the lowest (kcal/mol) |
| --- | --- | --- |
| 1 | H11-O1-C2-C3 -51°; O1-C2-C3-C4 70°; C2-C3-C4-O5 -58°; C3-C4-O5-H17 -76°; C3-C4-C6-O7 64°; hydrogen bond O1-H···O5 2.02 Å; hydrogen bond O5-H···O7 2.24 Å | 0.00 |
| 2 | H11-O1-C2-C3 57°; O1-C2-C3-C4 69°; C2-C3-C4-O5 56°; C3-C4-O5-H17 -97°; C3-C4-C6-O7 73°; hydrogen bond O5-H···O7 2.19 Å; hydrogen bond O7-H···O1 1.78 Å | 0.23 |
| 3 | H11-O1-C2-C3 173°; O1-C2-C3-C4 -65°; C2-C3-C4-O5 -66°; C3-C4-O5-H17 -59°; C3-C4-C6-O7 174°; hydrogen bond O7-H···O5 2.10 Å | 0.75 |
| 4 | H11-O1-C2-C3 74°; O1-C2-C3-C4 62°; C2-C3-C4-O5 -67°; C3-C4-O5-H17 46°; C3-C4-C6-O7 -159°; hydrogen bond O5-H···O1 1.98 Å | 1.34 |
| 5 | H11-O1-C2-C3 180°; O1-C2-C3-C4 -85°; C2-C3-C4-O5 -168°; C3-C4-O5-H17 -172°; C3-C4-C6-O7 -62°; hydrogen bond O7-H···O1 1.76 Å | 2.07 |

### NC(=O)CC[C@H](Br)c1ccco1

| conformer | shape | energy above the lowest (kcal/mol) |
| --- | --- | --- |
| 1 | H13-N1-C2-O3 -177°; N1-C2-C4-C5 -167°; C2-C4-C5-C6 62°; C4-C5-C6-Br7 178°; C5-C6-C8-C9 -130° | 0.00 |
| 2 | H13-N1-C2-O3 -1°; N1-C2-C4-C5 -150°; C2-C4-C5-C6 -169°; C4-C5-C6-Br7 -62°; C5-C6-C8-C9 -132° | 1.44 |
| 3 | H13-N1-C2-O3 2°; N1-C2-C4-C5 167°; C2-C4-C5-C6 176°; C4-C5-C6-Br7 -177°; C5-C6-C8-C9 -134° | 1.69 |
| 4 | H13-N1-C2-O3 -171°; N1-C2-C4-C5 -165°; C2-C4-C5-C6 65°; C4-C5-C6-Br7 179°; C5-C6-C8-C9 68° | 1.81 |